Enthalpies of isomers (calculated, gas phase, 298.15 K):

**C3H7FSi (±0.15 kcal/mol)**

| isomer | relative enthalpy (kcal/mol) |
| --- | --- |
| F/C=C\C[SiH3] | 0.0 |
| F/C=C/C[SiH3] | 1.1 |

**C16H29F3NOPS (±0.3 kcal/mol)**

| isomer | relative enthalpy (kcal/mol) |
| --- | --- |
| CP(C)CC(C)(C)C(F)(F)C[C@@H](O[C@@H]1C[C@@H]2CCN[C@@H]21)SCF | 0.0 |
| CP(C)CC(C)(C)C(F)(F)C[C@@H](O[C@H]1C[C@@H]2CCN[C@@H]21)SCF | 1.4 |
| CP(C)CC(C)(C)C(F)(F)C[C@@H](O[C@H]1C[C@@H]2CCN[C@H]21)SCF | 25.6 |